# Calculated geometry and vibrations of C=C(C)[C@H]1CC[C@H]1c1cccs1, C11H14S (isolated molecules, Å, at the energy minimum)

26
C11H14S
C 0.9251 0.6391 -2.1331
C 0.2825 1.1426 -1.0761
C 0.9638 2.0829 -0.1249
C -1.1402 0.8173 -0.7290
C -1.9241 -0.0624 -1.7257
C -1.5559 -1.3056 -0.8922
C -1.2910 -0.3718 0.3063
C -0.1973 -0.6921 1.2595
C 0.9929 -1.3289 1.0292
C 1.8316 -1.3775 2.1772
C 1.2664 -0.7763 3.2649
S -0.2864 -0.1582 2.8956
H 1.9579 0.8984 -2.3219
H 0.4519 -0.0334 -2.8338
H 2.0016 2.2477 -0.4072
H 0.4499 3.0463 -0.1103
H 0.9406 1.6900 0.8930
H -1.6416 1.7320 -0.4094
H -1.6204 -0.0347 -2.7687
H -2.9901 0.1508 -1.6648
H -0.6310 -1.7582 -1.2450
H -2.3069 -2.0804 -0.7571
H -2.2220 -0.2132 0.8527
H 1.2655 -1.7360 0.0676
H 2.8060 -1.8408 2.1955
H 1.6710 -0.6774 4.2577

Frequencies (harmonic, cm-1): 56, 75, 81, 120, 174, 191, 210, 292, 326, 345, 398, 468, 502, 518, 575, 625, 662, 706, 724, 742, 760, 788, 839, 858, 879, 905, 913, 917, 949, 951, 984, 1010, 1045, 1054, 1066, 1088, 1098, 1102, 1159, 1202, 1232, 1255, 1258, 1271, 1273, 1280, 1373, 1394, 1408, 1417, 1445, 1481, 1486, 1489, 1498, 1514, 1577, 1699, 3027, 3051, 3062, 3074, 3076, 3090, 3124, 3125, 3138, 3150, 3211, 3225, 3235, 3254
Zero-point energy: 138.0 kcal/mol
Entropy at 298.15 K (vibrations below 60 cm^-1 counted as 60): 443.8 J/(mol K)
Rotational constants (GHz): 1.374, 0.625, 0.557